# Acidities, computed (gas phase, 298.15 K, ±0.5 kcal/mol)

## CS(=O)(=O)C=NN

ion formed: atom, deprotonation enthalpy (kcal/mol)
CS(=O)(=O)C=N[NH-]: N, 346.3
[CH2-]S(=O)(=O)C=NN: C, 357.7

## O=C(O)CC(CO)CCC(F)(F)F

O=C([O-])CC(CO)CCC(F)(F)F: O, 328.0
O=C(O)[CH-]C(CO)CCC(F)(F)F: C, 359.9

## Fc1ccncc1S

Fc1ccncc1[S-]: S, 331.9